**Bonds broken and formed, calculated (gas phase, 298.15 K, bond dissociation enthalpies in kJ/mol, from a machine-learned potential, ±2 kJ/mol)**

CSCN(C)C(=O)CS + chlorine, ClCl -> hydrogen chloride, Cl + CN(CSCCl)C(=O)CS: ΔH -112.4 kJ/mol
  broken: H-C in CSCN(C)C(=O)CS 394.2, Cl-Cl in chlorine, ClCl 242.0
  formed: H-Cl in hydrogen chloride, Cl 431.1, C-Cl in CN(CSCCl)C(=O)CS 317.5

C#CCC(=O)N=C + water, O -> hydroxymethylacetylene, C#CCO + C=NC=O: ΔH 91.0 kJ/mol
  broken: C-C in C#CCC(=O)N=C 239.6, O-H in water, O 496.4
  formed: C-O in hydroxymethylacetylene, C#CCO 337.1, C-H in C=NC=O 307.9